Bond lengths and angles (computed, isolated molecules, atoms numbered as in the SMILES, hydrogens last):

CS[C@H]1C[C@@H]2CCC[C@H]3CC[C@H]3[C@H]2N[C@H]1C(N)=O:

bond: length (Å)
- C1-S2: 1.806
- S2-C3: 1.824
- C3-C4: 1.521
- C4-C5: 1.530
- C5-C6: 1.526
- C6-C7: 1.525
- C7-C8: 1.526
- C8-C9: 1.519
- C9-C10: 1.551
- C10-C11: 1.545
- C11-C12: 1.546
- C12-C13: 1.523
- C13-N14: 1.471
- N14-C15: 1.452
- C15-C16: 1.521
- C16-N17: 1.356
- C16=O18: 1.218
- C15-C3: 1.532
- C13-C5: 1.530
- C12-C9: 1.557

angle: value (degrees)
- C1-S2-C3: 99.9
- S2-C3-C4: 110.0
- S2-C3-C15: 113.4
- C4-C3-C15: 108.1
- C3-C4-C5: 112.8
- C4-C5-C6: 107.6
- C4-C5-C13: 109.2
- C6-C5-C13: 114.9
- C5-C6-C7: 118.1
- C6-C7-C8: 113.8
- C7-C8-C9: 116.4
- C8-C9-C10: 114.8
- C8-C9-C12: 119.2
- C10-C9-C12: 88.2

C1CCNC1:

bond: length (Å)
- C1-C2: 1.547
- C2-C3: 1.531
- C3-N4: 1.461
- N4-C5: 1.460
- C5-C1: 1.531

angle: value (degrees)
- C2-C1-C5: 104.3
- C1-C2-C3: 104.3
- C2-C3-N4: 102.6
- C3-N4-C5: 104.0
- N4-C5-C1: 102.6

CCO[C@H](C)OCSc1c(N)c(Cl)nc2nnn(/C=N/O)c12:

bond: length (Å)
- C1-C2: 1.509
- C2-O3: 1.419
- O3-C4: 1.408
- C4-C5: 1.506
- C4-O6: 1.406
- O6-C7: 1.393
- C7-S8: 1.834
- S8-C9: 1.763
- C9:C10: 1.399
- C10-N11: 1.370
- C10:C12: 1.432
- C12-Cl13: 1.736
- C12:N14: 1.301
- N14:C15: 1.337
- C15:N16: 1.374
- N16:N17: 1.280
- N17:N18: 1.384
- N18-C19: 1.397
- C19=N20: 1.271
- N20-O21: 1.398
- N18:C22: 1.361
- C22:C9: 1.401
- C22:C15: 1.395

angle: value (degrees)
- C1-C2-O3: 108.0
- C2-O3-C4: 113.3
- O3-C4-C5: 112.5
- O3-C4-O6: 107.8
- C5-C4-O6: 106.9
- C4-O6-C7: 114.7
- O6-C7-S8: 113.9
- C7-S8-C9: 98.6
- S8-C9-C10: 120.3
- S8-C9-C22: 124.2
- C10-C9-C22: 115.5
- C9-C10-N11: 121.4
- C9-C10-C12: 118.2
- N11-C10-C12: 120.3

CCO[C@H](C)OCSc1c(N)c(Cl)nc2nnn(/C=N\O)c12:

bond: length (Å)
- C1-C2: 1.509
- C2-O3: 1.425
- O3-C4: 1.399
- C4-C5: 1.510
- C4-O6: 1.422
- O6-C7: 1.403
- C7-S8: 1.822
- S8-C9: 1.761
- C9:C10: 1.397
- C10-N11: 1.368
- C10:C12: 1.434
- C12-Cl13: 1.736
- C12:N14: 1.301
- N14:C15: 1.339
- C15:N16: 1.373
- N16:N17: 1.283
- N17:N18: 1.382
- N18-C19: 1.406
- C19=N20: 1.272
- N20-O21: 1.388
- N18:C22: 1.358
- C22:C9: 1.400
- C22:C15: 1.395

angle: value (degrees)
- C1-C2-O3: 107.4
- C2-O3-C4: 115.4
- O3-C4-C5: 114.8
- O3-C4-O6: 111.2
- C5-C4-O6: 106.5
- C4-O6-C7: 113.8
- O6-C7-S8: 110.9
- C7-S8-C9: 96.3
- S8-C9-C10: 120.9
- S8-C9-C22: 123.2
- C10-C9-C22: 115.5
- C9-C10-N11: 121.4
- C9-C10-C12: 118.2
- N11-C10-C12: 120.3

CC(=O)c1n[nH]cc1C(N)=O:

bond: length (Å)
- C1-C2: 1.502
- C2=O3: 1.219
- C2-C4: 1.480
- C4:N5: 1.337
- N5:N6: 1.333
- N6:C7: 1.347
- C7:C8: 1.377
- C8-C9: 1.491
- C9-N10: 1.344
- C9=O11: 1.223
- C8:C4: 1.427

angle: value (degrees)
- C1-C2-O3: 121.1
- C1-C2-C4: 117.2
- O3-C2-C4: 121.8
- C2-C4-N5: 116.9
- C2-C4-C8: 132.2
- N5-C4-C8: 111.0
- C4-N5-N6: 104.8
- N5-N6-C7: 113.4
- N6-C7-C8: 106.9
- C7-C8-C9: 119.5
- C7-C8-C4: 104.0
- C9-C8-C4: 136.5
- C8-C9-N10: 117.1
- C8-C9-O11: 119.2

CCO[C@H]1OCC[C@H]2c3ccccc3[C@H](OC)N[C@H]12:

bond: length (Å)
- C1-C2: 1.513
- C2-O3: 1.428
- O3-C4: 1.381
- C4-O5: 1.414
- O5-C6: 1.420
- C6-C7: 1.520
- C7-C8: 1.525
- C8-C9: 1.510
- C9:C10: 1.397
- C10:C11: 1.388
- C11:C12: 1.392
- C12:C13: 1.387
- C13:C14: 1.395
- C14-C15: 1.519
- C15-O16: 1.411
- O16-C17: 1.419
- C15-N18: 1.448
- N18-C19: 1.450
- C19-C4: 1.515
- C19-C8: 1.522
- C14:C9: 1.398

angle: value (degrees)
- C1-C2-O3: 111.8
- C2-O3-C4: 114.8
- O3-C4-O5: 109.3
- O3-C4-C19: 108.3
- O5-C4-C19: 110.2
- C4-O5-C6: 111.4
- O5-C6-C7: 111.6
- C6-C7-C8: 109.2
- C7-C8-C9: 115.6
- C7-C8-C19: 109.4
- C9-C8-C19: 108.9
- C8-C9-C10: 121.8
- C8-C9-C14: 119.4
- C10-C9-C14: 118.8